# Conformers, computed (isolated molecules, atoms numbered as in the SMILES, hydrogens last, machine-learned potential, ±0.4 kJ/mol)

## C[Si](C)(C)[C@@H]1CCC[C@@H](/N=N/c2ccccc2)C1

conformer  shape                                                                                                energy above the lowest (kJ/mol)
1          C1-Si2-C5-C6 -60°; C8-C9-N10-N11 -122°; N10-N11-C12-C13 176°; Si2 on C5 equatorial; N10 on C9 axial  0.00
2          C1-Si2-C5-C6 60°; C8-C9-N10-N11 -117°; N10-N11-C12-C13 -177°; Si2 on C5 equatorial; N10 on C9 axial  0.04
3          C1-Si2-C5-C6 -58°; C8-C9-N10-N11 -113°; N10-N11-C12-C13 11°; Si2 on C5 equatorial; N10 on C9 axial   0.28
4          C1-Si2-C5-C6 -177°; C8-C9-N10-N11 -110°; N10-N11-C12-C13 12°; Si2 on C5 equatorial; N10 on C9 axial  0.38
5          C1-Si2-C5-C6 44°; C8-C9-N10-N11 -127°; N10-N11-C12-C13 172°; Si2 on C5 axial; N10 on C9 equatorial   5.08

## C[Si](C)(C)[C@@H]1CCC[C@@H](NC(=O)[C@@H]2CCNC[C@@H]3CCCC[C@@H]32)C1

conformer  shape                                                                                                                                                                                              energy above the lowest (kJ/mol)
1          C1-Si2-C5-C6 167°; C8-C9-N10-C11 -154°; C9-N10-C11-O12 -6°; N10-C11-C13-C14 61°; Si2 on C5 axial; N10 on C9 equatorial; C17 on C18 axial; C13 on C23 equatorial; hydrogen bond N10-H···N16 1.96 Å  0.00
2          C1-Si2-C5-C6 -59°; C8-C9-N10-C11 -78°; C9-N10-C11-O12 -7°; N10-C11-C13-C14 -79°                                                                                                                    4.62
3          C1-Si2-C5-C6 -173°; C8-C9-N10-C11 -120°; C9-N10-C11-O12 -1°; N10-C11-C13-C14 -58°                                                                                                                  7.08
4          C1-Si2-C5-C6 -158°; C8-C9-N10-C11 60°; C9-N10-C11-O12 3°; N10-C11-C13-C14 -125°; Si2 on C5 axial; N10 on C9 equatorial; C17 on C18 equatorial; C13 on C23 axial                                    7.42
5          C1-Si2-C5-C6 168°; C8-C9-N10-C11 -159°; C9-N10-C11-O12 5°; N10-C11-C13-C14 -153°; Si2 on C5 axial; N10 on C9 equatorial; C17 on C18 axial; C13 on C23 equatorial                                   14.59

## C[Si](C)(C)[C@@H]1CCC[C@@H](NC(=O)[C@@H]2CCNC[C@H]3CCCC[C@H]32)C1

conformer  shape                                                                                                                                                             energy above the lowest (kJ/mol)
1          C1-Si2-C5-C6 -41°; C8-C9-N10-C11 -158°; C9-N10-C11-O12 7°; N10-C11-C13-C14 -111°; Si2 on C5 axial; N10 on C9 equatorial; C17 on C18 axial; C13 on C23 equatorial  0.00
2          C1-Si2-C5-C6 -55°; C8-C9-N10-C11 -76°; C9-N10-C11-O12 -3°; N10-C11-C13-C14 -98°; Si2 on C5 equatorial; N10 on C9 axial; C17 on C18 equatorial; C13 on C23 axial   4.21
3          C1-Si2-C5-C6 63°; C8-C9-N10-C11 -74°; C9-N10-C11-O12 -5°; N10-C11-C13-C14 -63°; Si2 on C5 equatorial; N10 on C9 axial; C17 on C18 axial; C13 on C23 equatorial    5.71
4          C1-Si2-C5-C6 -75°; C8-C9-N10-C11 -159°; C9-N10-C11-O12 0°; N10-C11-C13-C14 30°; Si2 on C5 axial; N10 on C9 equatorial; C17 on C18 axial; C13 on C23 equatorial    8.71
5          C1-Si2-C5-C6 62°; C8-C9-N10-C11 -162°; C9-N10-C11-O12 0°; N10-C11-C13-C14 64°; Si2 on C5 equatorial; N10 on C9 axial; C17 on C18 equatorial; C13 on C23 axial     9.76

## C[Si](C)(C)[C@@H]1CCC[C@@H](NCc2cccc(Cc3nnns3)c2)C1

conformer  shape                                                                                                                                        energy above the lowest (kJ/mol)
1          C1-Si2-C5-C6 81°; C8-C9-N10-C11 54°; C9-N10-C11-C12 177°; N10-C11-C12-C13 132°; C15-C16-C17-C18 -78°; Si2 on C5 axial; N10 on C9 equatorial  0.00
2          C1-Si2-C5-C6 -76°; C8-C9-N10-C11 53°; C9-N10-C11-C12 172°; N10-C11-C12-C13 137°; C15-C16-C17-C18 92°; Si2 on C5 axial; N10 on C9 equatorial  0.13
3          C1-Si2-C5-C6 -61°; C8-C9-N10-C11 -175°; C9-N10-C11-C12 48°; N10-C11-C12-C13 50°; C15-C16-C17-C18 109°                                        3.74
4          C1-Si2-C5-C6 174°; C8-C9-N10-C11 -165°; C9-N10-C11-C12 58°; N10-C11-C12-C13 67°; C15-C16-C17-C18 -32°                                        4.81
5          C1-Si2-C5-C6 173°; C8-C9-N10-C11 -80°; C9-N10-C11-C12 -180°; N10-C11-C12-C13 138°; C15-C16-C17-C18 -63°                                      7.38

## C[Si](C)(C)[C@@H]1CCC[C@H](NCc2cccc(Cc3nnns3)c2)C1

conformer  shape                                                                                                                                                energy above the lowest (kJ/mol)
1          C1-Si2-C5-C6 -58°; C8-C9-N10-C11 74°; C9-N10-C11-C12 176°; N10-C11-C12-C13 55°; C15-C16-C17-C18 -93°; Si2 on C5 equatorial; N10 on C9 equatorial     0.00
2          C1-Si2-C5-C6 177°; C8-C9-N10-C11 73°; C9-N10-C11-C12 173°; N10-C11-C12-C13 51°; C15-C16-C17-C18 116°; Si2 on C5 equatorial; N10 on C9 equatorial     0.69
3          C1-Si2-C5-C6 -173°; C8-C9-N10-C11 176°; C9-N10-C11-C12 -176°; N10-C11-C12-C13 53°; C15-C16-C17-C18 124°; Si2 on C5 equatorial; N10 on C9 equatorial  2.01
4          C1-Si2-C5-C6 63°; C8-C9-N10-C11 179°; C9-N10-C11-C12 -67°; N10-C11-C12-C13 139°; C15-C16-C17-C18 138°; Si2 on C5 equatorial; N10 on C9 equatorial    5.26
5          C1-Si2-C5-C6 75°; C8-C9-N10-C11 -57°; C9-N10-C11-C12 -83°; N10-C11-C12-C13 145°; C15-C16-C17-C18 -166°; Si2 on C5 equatorial; N10 on C9 equatorial   5.78

## C[Si](C)(C)[C@@H]1CCC[C@@H](NCc2ncn[nH]2)C1

conformer  shape                                                                                                                       energy above the lowest (kJ/mol)
1          C1-Si2-C5-C6 -177°; C8-C9-N10-C11 -167°; C9-N10-C11-C12 -101°; N10-C11-C12-N13 154°; Si2 on C5 equatorial; N10 on C9 axial  0.00
2          C1-Si2-C5-C6 -56°; C8-C9-N10-C11 -79°; C9-N10-C11-C12 170°; N10-C11-C12-N13 157°; Si2 on C5 equatorial; N10 on C9 axial     6.39
3          C1-Si2-C5-C6 51°; C8-C9-N10-C11 -176°; C9-N10-C11-C12 -91°; N10-C11-C12-N13 -40°; Si2 on C5 equatorial; N10 on C9 axial     11.65
4          C1-Si2-C5-C6 59°; C8-C9-N10-C11 -62°; C9-N10-C11-C12 -51°; N10-C11-C12-N13 103°; Si2 on C5 equatorial; N10 on C9 axial      15.61
5          C1-Si2-C5-C6 -60°; C8-C9-N10-C11 -63°; C9-N10-C11-C12 -52°; N10-C11-C12-N13 95°; Si2 on C5 equatorial; N10 on C9 axial      15.67